Tautomers (computed, isolated molecules, 298.15 K, machine-learned potential, ±1.5 kJ/mol):

tautomer A: tautomer B, ΔH (A to B) (kJ/mol), ΔG (A to B) (kJ/mol), B at equilibrium (%)
- OC=CN=CCO: O=CCN=CCO, -1.8, -4.8, 87
- C#Cc1nnn[nH]1: C#Cc1nn[nH]n1, -5.2, -4.9, 88
- C#CC1=C(O)NC1: C#CC1CNC1=O, -100.7, -101.8, >99
- C#CC1CN=C1O: C#CC1CNC1=O, -65.6, -67.2, >99
- C=CCCC(C)=[N+]([O-])O: C=CCCC(C)[N+](=O)[O-], -49.8, -50.2, >99
- CC=C1C=CC(=O)C=C1: C=Cc1ccc(O)cc1, -34.3, -33.3, >99
- C=CC1=CCC(=O)C=C1: C=Cc1ccc(O)cc1, -71.2, -69.2, >99
- C=C(O)OC1OC1SC: CSC1OC1OC(C)=O, -102.9, -105.6, >99